Geometry (computed, gas phase, Å, at the energy minimum)

18
C6H11N
H 0.2125 0.3730 -2.6056
H 0.3069 -2.1111 0.9053
N -0.2215 1.3632 -0.8428
C 0.4726 0.2951 -1.5506
C 0.1567 -1.0920 -1.0059
H 1.5489 0.4717 -1.4703
H 1.7504 -1.2487 0.4033
H 0.6296 -1.8625 -1.6170
H -0.9223 -1.2607 -1.0554
C 0.6590 -1.1932 0.4312
C 0.2711 0.0054 1.2664
C -1.1556 0.4644 1.3630
H 0.8558 0.1328 2.1672
C -0.1502 1.2883 0.5957
H 0.1749 2.2043 1.0714
H -1.1857 1.3989 -1.1402
H -1.5122 0.8352 2.3120
H -1.8910 -0.0640 0.7721
SMILES: C1CN[C@H]2C[C@H]2C1

21
C7H11NO2
C -0.1178 0.5792 -0.2142
H -2.6432 -0.5470 3.2984
C -0.4293 0.4197 1.2332
H 1.4208 0.2421 -3.7474
H 0.8307 -1.3198 -0.4846
O -1.6592 -0.0836 1.5359
H -0.9188 -1.3525 -0.6876
C -0.0181 -0.7781 -0.9109
O 1.0867 1.3105 -0.2971
C 0.2800 0.6559 2.3623
H 1.4058 1.1846 -1.2050
H 1.2744 1.0606 2.3998
C 0.1340 -0.6591 -2.4194
H 0.0511 -1.6492 -2.8769
C -1.7239 -0.1657 2.8953
H -0.6824 -0.0516 -2.8137
H 2.1772 -0.5950 -2.5804
C -0.5706 0.2716 3.4522
N 1.3933 0.0195 -2.7620
H -0.9398 1.1404 -0.6817
H -0.3511 0.3174 4.5039
SMILES: NCC[C@H](O)c1ccco1

28
C6H12ClN5O4
H 3.3567 -0.6152 -1.8809
H 0.7693 -3.7823 -1.6082
N -2.5040 1.6064 2.9133
N -2.4627 3.4913 1.4893
H 3.0605 0.6107 -0.6271
H -0.8086 2.2227 -0.5530
N -1.6967 0.0106 1.5190
C 0.7182 -3.6384 -0.5295
O 0.5847 0.0055 -0.5058
C 1.1352 -1.2820 -0.7770
H 1.2321 -1.4106 -1.8637
C -2.1939 2.1549 1.7795
C -1.6791 1.1553 0.8985
Cl -0.5150 0.6376 -2.8038
H 0.1475 -2.1125 0.7373
N -1.2843 1.3438 -0.4091
C -0.6620 0.2337 -1.0497
H -1.7016 4.5444 0.1194
O 2.3861 -1.3020 -0.1808
H -1.2904 -0.6495 -0.9852
C 3.3190 -0.4320 -0.8039
H -0.0192 -4.3324 -0.1350
O -1.3124 4.0709 0.8600
H -2.6033 3.9984 2.3562
O -2.2364 0.2711 2.7641
H 1.6954 -3.8722 -0.1027
N 0.2770 -2.2778 -0.2538
H 4.2880 -0.6504 -0.3674
SMILES: CN[C@H](OC)O[C@H](Cl)Nc1nonc1NO

28
C6H12ClN5O4
H 2.1385 -1.3380 0.0026
H 2.8700 -0.5732 2.0565
C -1.8079 1.4722 -1.5032
C -0.3986 -3.2887 1.0254
H -1.1241 -3.1673 0.2195
C 1.8942 -0.8202 2.4812
O -3.6843 2.4768 -1.3435
O 0.1907 -1.0759 -0.6116
N -3.0765 1.3026 -1.7399
H -0.7250 -2.6942 1.8745
H 1.9263 -1.8271 2.8945
N -0.8530 0.5260 -1.8012
C 1.1264 -1.5052 0.3830
N -0.4072 3.3362 -0.5232
H -1.1835 -0.2837 -2.3017
H 1.1053 3.0048 -1.6285
O 0.3820 3.6423 -1.6827
H -0.5956 4.2338 -0.0932
H -0.3723 -4.3318 1.3287
O 0.8782 -0.7090 1.4957
Cl 1.8408 0.7315 -1.6318
N 0.9526 -2.8789 0.6567
C -1.6144 2.7769 -0.9538
H 1.3305 -3.4372 -0.0937
H 1.6469 -0.1048 3.2580
H 0.1427 0.8994 -0.0136
C 0.1851 0.2640 -0.8904
N -2.7676 3.3685 -0.8643
SMILES: CN[C@H](OC)O[C@@H](Cl)Nc1nonc1NO

23
C7H14NP
C -1.1020 2.1908 -0.1166
H -0.8321 1.9600 -1.1460
C 1.5820 -0.4351 -1.2738
N 2.5568 -0.5933 -0.1993
C 0.3848 -2.3941 -2.1712
H 1.2161 0.5914 -1.2331
H 2.1811 -0.2145 0.6612
H -0.3950 -3.1439 -2.1551
H -0.7385 2.5799 2.8722
H -2.0466 1.4336 2.5186
C -0.9648 1.5496 2.6006
H -1.7472 -0.6964 1.3543
C -0.9002 -0.4672 0.7117
H -0.8735 3.2398 0.0714
H 2.7477 -1.5749 -0.0465
H 1.1185 -2.4537 -2.9634
H 2.0961 -0.5456 -2.2291
C 0.4382 -1.4204 -1.2467
P -0.1128 1.1410 1.0279
C -0.6005 -1.3996 -0.2126
H -2.1719 2.0265 0.0131
H -1.2411 -2.2765 -0.2325
H -0.5955 0.9027 3.3950
SMILES: C=C(/C=C\P(C)C)CN

42
C14H26O2
C -0.3663 1.2935 -1.8076
H 1.4574 -3.1143 2.0008
H 1.0032 4.6206 1.1094
H 0.1977 2.6521 -3.3951
C -2.1799 -0.0095 0.2056
C 1.2456 3.7693 1.7403
H -1.0962 -2.5365 1.7369
O -0.9074 2.9877 0.5033
H -0.5363 0.4759 -3.7866
C -0.6729 -0.1225 0.4451
H -2.7163 -0.6748 0.8822
C 0.5294 2.3884 -2.3914
H 0.5175 3.2972 -1.7915
H 0.5167 3.7068 2.5446
O 1.2420 2.5619 0.9714
C -0.3631 0.1120 -2.7734
H -0.8647 -0.7035 2.5309
H 2.2793 -3.7704 0.5921
C -0.4207 0.0986 1.9446
H -1.3812 1.6895 -1.7381
H -2.4503 -0.2835 -0.8142
H -0.8830 1.0284 2.2769
H -0.1644 -4.7265 1.1485
H 1.1517 0.6676 -0.4139
C -0.9103 -2.7136 0.6758
H -0.3478 -1.6245 -1.0410
H 0.6019 -0.3986 -2.7675
H 0.1153 -4.1943 -0.5093
H -1.1379 -0.6179 -2.5543
H 1.8765 -1.7876 -0.6691
C -0.1756 -1.5257 0.0283
C 0.0820 -3.8633 0.5317
H 1.7951 -1.0569 0.9160
H 2.2499 3.8590 2.1379
C 0.0600 2.2735 0.3974
C 1.4060 -3.2053 0.9139
C 1.3325 -1.8069 0.2761
H 0.6410 0.1481 2.1828
C 0.1028 0.9700 -0.3708
H -2.5202 1.0090 0.3897
H -1.8710 -2.9123 0.2022
H 1.5620 2.0394 -2.4605
SMILES: COC(=O)[C@H](C(C)C)C(C)(C)C1CCCC1